Calculated enthalpies of isomers of C9H19N5O3 (isolated molecules, 298.15 K, ±0.7 kcal/mol):

isomer: enthalpy above the lowest of these (kcal/mol)
NC[C@H](N)c1nc(NO)[nH]c1[C@H](CO)CCO: 0.0
NN[C@H]1O[C@H](NO)[C@@H]2[C@H](CC[C@H]2C(N)=O)[C@H]1N: 4.4